Calculated bond strengths of C#CC(C)CNC(C)=O (gas phase, 298.15 K, from a machine-learned potential, ±0.02 eV)

bond: radicals formed | bond dissociation enthalpy (eV)
- C-C: C#C[CH]C + [CH2]NC(C)=O | 3.158
- C-C: C#C[CH]CNC(C)=O + [CH3] (methyl radical) | 3.489
- C-H: C#C[C](C)CNC(C)=O + [H] (hydrogen atom) | 3.838
- C-C: C#CC(C)CN[C]=O + [CH3] (methyl radical) | 3.849
- C-H: C#CC(C)[CH]NC(C)=O + [H] (hydrogen atom) | 4.090
- C-N: C#CC(C)C[NH] + C[C]=O (acetyl radical) | 4.209
- C-N: C#CC([CH2])C + CC([NH])=O | 4.261
- C-H: C#CC(C)CNC([CH2])=O + [H] (hydrogen atom) | 4.268
- C-H: C#CC([CH2])CNC(C)=O + [H] (hydrogen atom) | 4.448
- N-H: C#CC(C)C[N]C(C)=O + [H] (hydrogen atom) | 4.694
- C-C: [C]#C + C[CH]CNC(C)=O | 5.431
- C-H: [C]#CC(C)CNC(C)=O + [H] (hydrogen atom) | 5.757